# Conformers (calculated, gas phase, atoms numbered as in the SMILES, hydrogens last, ±0.1 kcal/mol)

## C[Si](C)(C)c1ccc([N+](=O)[O-])c(/C=N/O)c1

| conformer | shape | energy above the lowest (kcal/mol) |
| --- | --- | --- |
| 1 | C1-Si2-C5-C6 -54°; C7-C8-N9-O10 31°; C8-C12-C13-N14 -160°; C13-N14-O15-H29 -178° | 0.00 |
| 2 | C1-Si2-C5-C6 4°; C7-C8-N9-O10 32°; C8-C12-C13-N14 -161°; C13-N14-O15-H29 -177° | 0.00 |
| 3 | C1-Si2-C5-C6 66°; C7-C8-N9-O10 147°; C8-C12-C13-N14 162°; C13-N14-O15-H29 178° | 0.02 |
| 4 | C1-Si2-C5-C6 16°; C7-C8-N9-O10 -120°; C8-C12-C13-N14 28°; C13-N14-O15-H29 179° | 2.63 |
| 5 | C1-Si2-C5-C6 136°; C7-C8-N9-O10 -148°; C8-C12-C13-N14 -166°; C13-N14-O15-H29 -1° | 4.25 |

## C[Si](C)(C)c1ccc([N+](=O)[O-])c(/C=N\O)c1

| conformer | shape | energy above the lowest (kcal/mol) |
| --- | --- | --- |
| 1 | C1-Si2-C5-C6 110°; C7-C8-N9-O10 17°; C8-C12-C13-N14 -136°; C13-N14-O15-H29 176° | 0.00 |
| 2 | C1-Si2-C5-C6 0°; C7-C8-N9-O10 -167°; C8-C12-C13-N14 123°; C13-N14-O15-H29 -176° | 0.08 |
| 3 | C1-Si2-C5-C6 9°; C7-C8-N9-O10 36°; C8-C12-C13-N14 53°; C13-N14-O15-H29 -178° | 0.12 |
| 4 | C1-Si2-C5-C6 166°; C7-C8-N9-O10 12°; C8-C12-C13-N14 122°; C13-N14-O15-H29 -176° | 0.17 |

## C[Si](C)(C)c1ccc2ccccc2c1

| conformer | shape | energy above the lowest (kcal/mol) |
| --- | --- | --- |
| 1 | C1-Si2-C5-C6 60° | 0.00 |
| 2 | C1-Si2-C5-C6 121° | 0.44 |

## C[Si](C)(C)c1ccc2ccnc(C#Cc3nnn(CN)n3)c2c1

| conformer | shape | energy above the lowest (kcal/mol) |
| --- | --- | --- |
| 1 | C1-Si2-C5-C6 175°; N17-N18-C19-N20 101°; N18-C19-N20-H39 61° | 0.00 |
| 2 | C1-Si2-C5-C6 -179°; N17-N18-C19-N20 100°; N18-C19-N20-H39 -61° | 0.00 |
| 3 | C1-Si2-C5-C6 92°; N17-N18-C19-N20 -103°; N18-C19-N20-H39 -61° | 0.22 |
| 4 | C1-Si2-C5-C6 -4°; N17-N18-C19-N20 101°; N18-C19-N20-H39 -61° | 0.34 |

## C[Si](C)(C)c1ccc2cnccc2c1

| conformer | shape | energy above the lowest (kcal/mol) |
| --- | --- | --- |
| 1 | C1-Si2-C5-C6 -180° | 0.00 |
| 2 | C1-Si2-C5-C6 0° | 0.43 |

## C[Si](C)(C)c1ccc2cnnnc2c1

| conformer | shape | energy above the lowest (kcal/mol) |
| --- | --- | --- |
| 1 | C1-Si2-C5-C6 -59° | 0.00 |
| 2 | C1-Si2-C5-C6 0° | 0.36 |